Proton affinities, computed (isolated molecules, 298.15 K, ±2 kJ/mol):

**CS(=O)C(=O)C=CC(O)C(F)(F)F**

| ion formed | atom | proton affinity (kJ/mol) |
| --- | --- | --- |
| CS(=[OH+])C(=O)C=CC(O)C(F)(F)F | O | 880 |

**CS(=O)C(=O)C=CC(O)C1CC1**

| ion formed | atom | proton affinity (kJ/mol) |
| --- | --- | --- |
| CS(=[OH+])C(=O)C=CC(O)C1CC1 | O | 911 |

**CS(=O)C(=O)C=CCO**

| ion formed | atom | proton affinity (kJ/mol) |
| --- | --- | --- |
| CS(=[OH+])C(=O)C=CCO | O | 901 |
| CS(=O)C(=[OH+])C=CCO | O | 835 |

**CS(=O)C(O)C=CC(=O)Br**

| ion formed | atom | proton affinity (kJ/mol) |
| --- | --- | --- |
| CS(=[OH+])C(O)C=CC(=O)Br | O | 872 |

**CS(=O)C(O)C=CC(=O)C(C)(C)C**

| ion formed | atom | proton affinity (kJ/mol) |
| --- | --- | --- |
| CS(=[OH+])C(O)C=CC(=O)C(C)(C)C | O | 916 |

**CS(=O)C(O)C=CC(=O)c1ccc([N+](=O)[O-])cc1**

| ion formed | atom | proton affinity (kJ/mol) |
| --- | --- | --- |
| CS(=[OH+])C(O)C=CC(=O)c1ccc([N+](=O)[O-])cc1 | O | 901 |

**CSC(=O)C=CC(O)c1ccncc1**

| ion formed | atom | proton affinity (kJ/mol) |
| --- | --- | --- |
| CSC(=O)C=CC(O)c1cc[nH+]cc1 | N | 964 |
| CSC(=[OH+])C=CC(O)c1ccncc1 | O | 889 |
| C[SH+]C(=O)C=CC(O)c1ccncc1 | S | 802 |

**CSC(=O)C=CCO**

| ion formed | atom | proton affinity (kJ/mol) |
| --- | --- | --- |
| CSC(=[OH+])C=CCO | O | 862 |
| C[SH+]C(=O)C=CCO | S | 791 |

**CSC(O)C=CC=O**

| ion formed | atom | proton affinity (kJ/mol) |
| --- | --- | --- |
| CSC(O)C=CC=[OH+] | O | 854 |
| C[SH+]C(O)C=CC=O | S | 814 |

**C[Si](C)(C)C(=O)C=CC(O)CF**

| ion formed | atom | proton affinity (kJ/mol) |
| --- | --- | --- |
| C[Si](C)(C)C(=[OH+])C=CC(O)CF | O | 902 |

**C[Si](C)(C)C(=O)C=CC(O)F**

| ion formed | atom | proton affinity (kJ/mol) |
| --- | --- | --- |
| C[Si](C)(C)C(=[OH+])C=CC(O)F | O | 867 |

**C[Si](C)(C)C(=O)C=CC(O)S(C)(=O)=O**

| ion formed | atom | proton affinity (kJ/mol) |
| --- | --- | --- |
| C[Si](C)(C)C(=[OH+])C=CC(O)S(C)(=O)=O | O | 869 |